Reaction energies (calculated, gas phase, 298.15 K, machine-learned potential, ±0.8 kcal/mol)

reaction	type	reaction enthalpy (kcal/mol)	Gibbs energy of reaction (kcal/mol)	log10 K
COc1ccc(SC)cn1 + O[N+](=O)[O-] = COc1ccc(SC)c([N+](=O)[O-])n1 + O	nitration of the aromatic ring with nitric acid	-26.5	-25.0	18.3
COc1ccc(SC)cn1 + ClCl = COc1ccc(SCCl)cn1 + Cl	chlorination of a saturated carbon	-27.6	-26.6	19.5
COc1ccc([N+](=O)[O-])cn1 + O[N+](=O)[O-] = COc1cc([N+](=O)[O-])c([N+](=O)[O-])cn1 + O	nitration of the aromatic ring with nitric acid	-17.4	-16.0	11.7
COc1ccc([N+](=O)[O-])cn1 + ClCl = O=[N+]([O-])c1ccc(OCCl)nc1 + Cl	chlorination of a saturated carbon	-28.3	-27.6	20.3
COc1ccc([N+](=O)[O-])nc1 + O[N+](=O)[O-] = COc1cnc([N+](=O)[O-])cc1[N+](=O)[O-] + O	nitration of the aromatic ring with nitric acid	-20.3	-19.1	14.0
COc1ccc([N+](=O)[O-])nc1 + ClCl = COc1ccc([N+](=O)[O-])nc1Cl + Cl	chlorination of the aromatic ring	-28.2	-27.6	20.2
CS(=O)(=O)c1ccc(-c2ccccc2)cn1 + ClCl = CS(=O)(=O)c1cc(Cl)c(-c2ccccc2)cn1 + Cl	chlorination of the aromatic ring	-26.9	-26.3	19.3
CS(=O)(=O)c1ccc(-c2ccccc2)cn1 + O[N+](=O)[O-] = CS(=O)(=O)c1ncc(-c2ccccc2)cc1[N+](=O)[O-] + O	nitration of the aromatic ring with nitric acid	-19.0	-17.3	12.7
CS(=O)(=O)c1ccc(Br)nc1 + ClCl = CS(=O)(=O)c1cnc(Br)cc1Cl + Cl	chlorination of the aromatic ring	-25.3	-24.3	17.8
CS(=O)(=O)c1ccc(Br)nc1 + O[N+](=O)[O-] = CS(=O)(=O)c1cnc(Br)c([N+](=O)[O-])c1 + O	nitration of the aromatic ring with nitric acid	-19.6	-18.2	13.3
CS(=O)(=O)c1ccc(C#N)nc1 + ClCl = CS(=O)(=O)c1cnc(C#N)cc1Cl + Cl	chlorination of the aromatic ring	-24.9	-24.0	17.6
CS(=O)(=O)c1ccc(C#N)nc1 + C = C#N + Cc1ccc(S(C)(=O)=O)cn1	exchange of groups with methane	2.0	0.9	-0.7
CS(=O)(=O)c1ccc(C(=O)O)cn1 + CN = CNC(=O)c1ccc(S(C)(=O)=O)nc1 + O	condensation of the acid with methylamine	-6.6	-6.0	4.4
CS(=O)(=O)c1ccc(C(=O)O)cn1 + ClCl = O=C(O)c1ccc(S(=O)(=O)CCl)nc1 + Cl	chlorination of a saturated carbon	-23.0	-22.2	16.3
CS(=O)(=O)c1ccc(C(=O)O)nc1 + O[N+](=O)[O-] = CS(=O)(=O)c1ccc(C(=O)O)nc1[N+](=O)[O-] + O	nitration of the aromatic ring with nitric acid	-21.2	-19.5	14.3
CS(=O)(=O)c1ccc(C(=O)O)nc1 + CO = COC(=O)c1ccc(S(C)(=O)=O)cn1 + O	esterification with methanol	-2.5	-1.5	1.1
CS(=O)(=O)c1ccc(C(F)(F)F)nc1 + O[N+](=O)[O-] = CS(=O)(=O)c1cnc(C(F)(F)F)c([N+](=O)[O-])c1 + O	nitration of the aromatic ring with nitric acid	-17.7	-16.1	11.8
CS(=O)(=O)c1ccc(C(F)(F)F)nc1 + ClCl = CS(=O)(=O)c1cnc(C(F)(F)F)c(Cl)c1 + Cl	chlorination of the aromatic ring	-23.7	-23.0	16.8
CS(=O)(=O)c1ccc(C(N)=O)nc1 + ClCl = NC(=O)c1ccc(S(=O)(=O)CCl)cn1 + Cl	chlorination of a saturated carbon	-22.9	-22.1	16.2
CS(=O)(=O)c1ccc(C(N)=O)nc1 + O = CS(=O)(=O)c1ccc(C(=O)O)nc1 + N	hydrolysis of the C(=O)-N bond	4.5	4.9	-3.6
CS(=O)(=O)c1ccc(CN)nc1 + ClCl = CS(=O)(=O)c1ccc(CN)nc1Cl + Cl	chlorination of the aromatic ring	-27.8	-26.9	19.8
CS(=O)(=O)c1ccc(CN)nc1 + ClCl = CS(=O)(=O)c1cnc(CN)cc1Cl + Cl	chlorination of the aromatic ring	-26.1	-25.2	18.4
CS(=O)(=O)c1ccc(CO)cn1 + ClCl = CS(=O)(=O)c1ccc(C(O)Cl)cn1 + Cl	chlorination of a saturated carbon	-31.9	-31.0	22.7
CS(=O)(=O)c1ccc(CO)cn1 + O[N+](=O)[O-] = CS(=O)(=O)c1ncc(CO)cc1[N+](=O)[O-] + O	nitration of the aromatic ring with nitric acid	-18.9	-17.4	12.7